## Bond dissociation enthalpy by substituent (calculated, isolated molecules, 298.15 K, machine-learned potential, ±0.5 kcal/mol)

| substituent | molecule | product | bond dissociation enthalpy (kcal/mol) |
| --- | --- | --- | --- |
| ethynyl | C#CCC(O)CCN | C#C[CH]C(O)CCN + [H] | 89.5 |
| azidocarbonyl | [N-]=[N+]=NC(=O)CC(O)CCN | [N-]=[N+]=NC(=O)[CH]C(O)CCN + [H] | 91.7 |
| acetamido | CC(=O)NCC(O)CCN | CC(=O)N[CH]C(O)CCN + [H] | 93.0 |
| mercapto | NCCC(O)CS | NCCC(O)[CH]S + [H] | 94.0 |
| methoxycarbonyl | COC(=O)CC(O)CCN | COC(=O)[CH]C(O)CCN + [H] | 95.0 |
| carbamoyl | NCCC(O)CC(N)=O | NCCC(O)[CH]C(N)=O + [H] | 97.2 |
| nitro | NCCC(O)C[N+](=O)[O-] | NCCC(O)[CH][N+](=O)[O-] + [H] | 97.6 |
| isopropyl | CC(C)CC(O)CCN | CC(C)[CH]C(O)CCN + [H] | 98.6 |
| chloro | NCCC(O)CCl | NCCC(O)[CH]Cl + [H] | 98.8 |
| aminomethyl | NCCC(O)CCN | NC[CH]C(O)CCN + [H] | 100.1 |
| methyl | CCC(O)CCN | C[CH]C(O)CCN + [H] | 100.4 |
| hydroxymethyl | NCCC(O)CCO | NCCC(O)[CH]CO + [H] | 100.8 |